Reaction energies (calculated, isolated molecules, 298.15 K, from a machine-learned potential, ±0.6 kcal/mol)

reaction	type	reaction enthalpy (kcal/mol)
CCC(N)C(=O)OCCl + C (methane) = CCC (propane) + NCC(=O)OCCl	exchange of groups with methane	7.0
CCC(N)C(=O)OCF + C (methane) = CC(=O)OCF + CCCN	exchange of groups with methane	4.9
CCC(N)C(=O)OCN(C)C + ClCl (chlorine) = CN(C)COC(=O)C(N)CCCl + Cl (hydrogen chloride)	chlorination of a saturated carbon	-28.1
CCC(N)C(=O)OCS + O (water) = CCC(N)C(=O)O + OCS	hydrolysis of the C(=O)-O bond	3.3
CCC(N)C(=O)OCSC + O (water) = CCC(N)C(=O)O + CSCO	hydrolysis of the C(=O)-O bond	2.7
CCC(N)C(=O)OCc1ccccc1 + ClCl (chlorine) = CCC(N)(Cl)C(=O)OCc1ccccc1 + Cl (hydrogen chloride)	chlorination of a saturated carbon	-32.9